Bond strengths (calculated, gas phase, 298.15 K, machine-learned potential, ±2 kJ/mol):

**CC(C)CS**

| bond | radicals formed | bond dissociation enthalpy (kJ/mol) |
| --- | --- | --- |
| C-S | [CH2]C(C)C + sulfanyl radical ([SH]) | 313.9 |
| C-C | isopropyl radical (C[CH]C) + [CH2]S | 342.9 |
| S-H | CC(C)C[S] + hydrogen atom ([H]) | 362.6 |
| C-C | methyl radical ([CH3]) + C[CH]CS | 365.3 |
| C-H | CC(C)[CH]S + hydrogen atom ([H]) | 393.6 |
| C-H | C[C](C)CS + hydrogen atom ([H]) | 397.8 |
| C-H | [CH2]C(C)CS + hydrogen atom ([H]) | 426.5 |

**N#Cc1cccc(S)c1**

| bond | radicals formed | bond dissociation enthalpy (kJ/mol) |
| --- | --- | --- |
| S-H | N#Cc1cccc([S])c1 + hydrogen atom ([H]) | 342.1 |
| C-S | N#Cc1c[c]ccc1 + sulfanyl radical ([SH]) | 367.3 |
| C-H | N#Cc1cc[c]c(S)c1 + hydrogen atom ([H]) | 474.1 |
| C-H | N#Cc1c[c]cc(S)c1 + hydrogen atom ([H]) | 474.7 |
| C-H | N#Cc1[c]c(S)ccc1 + hydrogen atom ([H]) | 479.5 |
| C-H | N#Cc1[c]ccc(S)c1 + hydrogen atom ([H]) | 482.3 |
| C-C | [C]#N + Sc1c[c]ccc1 | 556.6 |

**CC(N)CBr**

| bond | radicals formed | bond dissociation enthalpy (kJ/mol) |
| --- | --- | --- |
| C-Br | [CH2]C(C)N + bromine atom ([Br]) | 304.6 |
| C-C | methyl radical ([CH3]) + N[CH]CBr | 326.4 |
| C-N | C[CH]CBr + amino radical ([NH2]) | 350.0 |
| C-H | C[C](N)CBr + hydrogen atom ([H]) | 351.8 |
| C-C | C[CH]N + [CH2]Br | 352.0 |
| C-H | CC(N)[CH]Br + hydrogen atom ([H]) | 416.6 |
| N-H | CC([NH])CBr + hydrogen atom ([H]) | 425.3 |
| C-H | [CH2]C(N)CBr + hydrogen atom ([H]) | 429.0 |

**CC(C)CC(=O)OCO**

| bond | radicals formed | bond dissociation enthalpy (kJ/mol) |
| --- | --- | --- |
| C-C | isopropyl radical (C[CH]C) + [CH2]C(=O)OCO | 354.4 |
| C-C | methyl radical ([CH3]) + C[CH]CC(=O)OCO | 371.4 |
| C-O | CC(C)CC([O])=O + [CH2]O | 388.5 |
| C-H | CC(C)[CH]C(=O)OCO + hydrogen atom ([H]) | 394.4 |
| C-C | [CH2]C(C)C + O=[C]OCO | 398.1 |
| C-H | C[C](C)CC(=O)OCO + hydrogen atom ([H]) | 406.3 |
| C-H | CC(C)CC(=O)O[CH]O + hydrogen atom ([H]) | 410.3 |
| C-O | CC(C)C[C]=O + [O]CO | 415.0 |
| C-O | [CH2]OC(=O)CC(C)C + hydroxyl radical ([OH]) | 420.9 |
| C-H | [CH2]C(C)CC(=O)OCO + hydrogen atom ([H]) | 426.5 |
| O-H | CC(C)CC(=O)OC[O] + hydrogen atom ([H]) | 449.2 |

**CC(C)CCCCCN**

| bond | radicals formed | bond dissociation enthalpy (kJ/mol) |
| --- | --- | --- |
| C-C | [CH2]CCCC(C)C + [CH2]N | 342.1 |
| C-N | [CH2]CCCCC(C)C + amino radical ([NH2]) | 357.0 |
| C-C | isopropyl radical (C[CH]C) + [CH2]CCCCN | 364.9 |
| C-C | methyl radical ([CH3]) + C[CH]CCCCCN | 368.0 |
| C-C | [CH2]CC(C)C + [CH2]CCN | 370.6 |
| C-C | [CH2]C(C)C + [CH2]CCCN | 371.3 |
| C-C | [CH2]CCC(C)C + [CH2]CN | 372.5 |
| C-H | CC(C)CCCC[CH]N + hydrogen atom ([H]) | 386.7 |
| C-H | C[C](C)CCCCCN + hydrogen atom ([H]) | 405.6 |
| C-H | CC(C)C[CH]CCCN + hydrogen atom ([H]) | 411.9 |
| C-H | CC(C)CC[CH]CCN + hydrogen atom ([H]) | 414.1 |
| C-H | CC(C)[CH]CCCCN + hydrogen atom ([H]) | 414.4 |
| C-H | CC(C)CCC[CH]CN + hydrogen atom ([H]) | 415.7 |
| N-H | CC(C)CCCCC[NH] + hydrogen atom ([H]) | 416.8 |
| C-H | [CH2]C(C)CCCCCN + hydrogen atom ([H]) | 425.7 |

**C#Cc1cc(S)ccn1**

| bond | radicals formed | bond dissociation enthalpy (kJ/mol) |
| --- | --- | --- |
| S-H | C#Cc1cc([S])ccn1 + hydrogen atom ([H]) | 352.7 |
| C-S | C#Cc1c[c]ccn1 + sulfanyl radical ([SH]) | 367.9 |
| C-H | C#Cc1cc(S)c[c]n1 + hydrogen atom ([H]) | 449.3 |
| C-H | C#Cc1cc(S)[c]cn1 + hydrogen atom ([H]) | 476.4 |
| C-H | C#Cc1[c]c(S)ccn1 + hydrogen atom ([H]) | 476.9 |
| C-C | [C]#C + Sc1c[c]ncc1 | 556.0 |
| C-H | [C]#Cc1cc(S)ccn1 + hydrogen atom ([H]) | 559.1 |